Bond dissociation enthalpies (computed, isolated molecules, 298.15 K, from a machine-learned potential, ±2 kJ/mol)

C=CC(Cl)CC(C=C)C=C:

bond	radicals formed	bond dissociation enthalpy (kJ/mol)
C-C	vinyl radical, [CH]=C + C=CC(C=C)C[CH]Cl	413
C-Cl	C=C[CH]CC(C=C)C=C + chlorine atom, [Cl]	299
C-C	C=C[CH]Cl + [CH2]C(C=C)C=C	318
C-C	[CH2]C(Cl)C=C + C=C[CH]C=C	271
C-C	C=C[CH]CC(Cl)C=C + vinyl radical, [CH]=C	358
C-H	[CH]=CC(Cl)CC(C=C)C=C + hydrogen atom, [H]	467
C-H	C=[C]C(Cl)CC(C=C)C=C + hydrogen atom, [H]	452
C-H	C=C[C](Cl)CC(C=C)C=C + hydrogen atom, [H]	352
C-H	C=CC(Cl)[CH]C(C=C)C=C + hydrogen atom, [H]	415
C-H	C=C[C](C=C)CC(Cl)C=C + hydrogen atom, [H]	321
C-H	C=[C]C(C=C)CC(Cl)C=C + hydrogen atom, [H]	451
C-H	[CH]=CC(C=C)CC(Cl)C=C + hydrogen atom, [H]	463

C=CC(Cl)CC(C=C)c1ccc(F)cc1:

bond	radicals formed	bond dissociation enthalpy (kJ/mol)
C-C	vinyl radical, [CH]=C + C=CC(C[CH]Cl)c1ccc(F)cc1	414
C-Cl	C=C[CH]CC(C=C)c1ccc(F)cc1 + chlorine atom, [Cl]	302
C-C	C=C[CH]Cl + [CH2]C(C=C)c1ccc(F)cc1	321
C-C	[CH2]C(Cl)C=C + C=C[CH]c1ccc(F)cc1	286
C-C	C=CC(Cl)C[CH]c1ccc(F)cc1 + vinyl radical, [CH]=C	373
C-C	C=C[CH]CC(Cl)C=C + Fc1cc[c]cc1	373
C-F	C=CC(Cl)CC(C=C)c1cc[c]cc1 + fluorine atom, [F]	530
C-H	[CH]=CC(Cl)CC(C=C)c1ccc(F)cc1 + hydrogen atom, [H]	469
C-H	C=[C]C(Cl)CC(C=C)c1ccc(F)cc1 + hydrogen atom, [H]	453
C-H	C=C[C](Cl)CC(C=C)c1ccc(F)cc1 + hydrogen atom, [H]	346
C-H	C=CC(Cl)[CH]C(C=C)c1ccc(F)cc1 + hydrogen atom, [H]	415
C-H	C=C[C](CC(Cl)C=C)c1ccc(F)cc1 + hydrogen atom, [H]	342
C-H	C=[C]C(CC(Cl)C=C)c1ccc(F)cc1 + hydrogen atom, [H]	452
C-H	[CH]=CC(CC(Cl)C=C)c1ccc(F)cc1 + hydrogen atom, [H]	466
C-H	C=CC(Cl)CC(C=C)c1[c]cc(F)cc1 + hydrogen atom, [H]	472
C-H	C=CC(Cl)CC(C=C)c1c[c]c(F)cc1 + hydrogen atom, [H]	481

C=CC(F)CC(C=C)C(F)(F)F:

bond	radicals formed	bond dissociation enthalpy (kJ/mol)
C-C	vinyl radical, [CH]=C + C=CC(C[CH]F)C(F)(F)F	427
C-F	C=C[CH]CC(C=C)C(F)(F)F + fluorine atom, [F]	422
C-C	C=C[CH]F + [CH2]C(C=C)C(F)(F)F	325
C-C	[CH2]C(F)C=C + C=C[CH]C(F)(F)F	327
C-C	C=CC(F)C[CH]C(F)(F)F + vinyl radical, [CH]=C	425
C-C	C=C[CH]CC(F)C=C + F[C](F)F	360
C-F	C=CC(F)CC(C=C)[C](F)F + fluorine atom, [F]	535
C-H	[CH]=CC(F)CC(C=C)C(F)(F)F + hydrogen atom, [H]	469
C-H	C=[C]C(F)CC(C=C)C(F)(F)F + hydrogen atom, [H]	459
C-H	C=C[C](F)CC(C=C)C(F)(F)F + hydrogen atom, [H]	354
C-H	C=CC(F)[CH]C(C=C)C(F)(F)F + hydrogen atom, [H]	425
C-H	C=C[C](CC(F)C=C)C(F)(F)F + hydrogen atom, [H]	363
C-H	C=[C]C(CC(F)C=C)C(F)(F)F + hydrogen atom, [H]	458
C-H	[CH]=CC(CC(F)C=C)C(F)(F)F + hydrogen atom, [H]	469

C=CC(F)CC(C=C)CC#N:

bond	radicals formed	bond dissociation enthalpy (kJ/mol)
C-C	vinyl radical, [CH]=C + C=CC(CC#N)C[CH]F	426
C-F	C=C[CH]CC(C=C)CC#N + fluorine atom, [F]	421
C-C	C=C[CH]F + [CH2]C(C=C)CC#N	325
C-C	[CH2]C(F)C=C + C=C[CH]CC#N	326
C-C	C=CC(F)C[CH]CC#N + vinyl radical, [CH]=C	422
C-C	C=C[CH]CC(F)C=C + [CH2]C#N	291
C-C	[CH2]C(C=C)CC(F)C=C + [C]#N	510
C-H	[CH]=CC(F)CC(C=C)CC#N + hydrogen atom, [H]	469
C-H	C=[C]C(F)CC(C=C)CC#N + hydrogen atom, [H]	460
C-H	C=C[C](F)CC(C=C)CC#N + hydrogen atom, [H]	347
C-H	C=CC(F)[CH]C(C=C)CC#N + hydrogen atom, [H]	423
C-H	C=C[C](CC#N)CC(F)C=C + hydrogen atom, [H]	358
C-H	C=[C]C(CC#N)CC(F)C=C + hydrogen atom, [H]	456
C-H	[CH]=CC(CC#N)CC(F)C=C + hydrogen atom, [H]	466
C-H	C=CC(F)CC([CH]C#N)C=C + hydrogen atom, [H]	392